Bond dissociation enthalpies of CC(C)c1nnco1, computed (gas phase, 298.15 K, from a machine-learned potential, ±0.5 kcal/mol)

bond: radicals formed | bond dissociation enthalpy (kcal/mol)
C-H: CC(C)c1nn[c]o1 + [H] | 120.3
C-C: C[CH]C + [c]1nnco1 | 114.0
C-H: [CH2]C(C)c1nnco1 + [H] | 102.8
C-H: C[C](C)c1nnco1 + [H] | 86.0
C-C: [CH3] + C[CH]c1nnco1 | 78.5